Length of the S-S bond by substituent, computed (gas phase)

substituent: molecule, length of the S-S bond (Å)
difluoromethyl: CC(=O)CSSCC(F)F, 2.027
H: CSSCC(C)=O, 2.028
phenyl: CC(=O)CSSCc1ccccc1, 2.030
methylsulfonyl: CC(=O)CSSCS(C)(=O)=O, 2.030
chloromethyl: CC(=O)CSSCCCl, 2.034
fluoromethyl: CC(=O)CSSCCF, 2.035